# Acidities, computed (gas phase, 298.15 K, ±2 kJ/mol)

## CCC(N)C(=O)NCOC(C)=O

ion formed: atom; deprotonation enthalpy (kJ/mol)
CCC(N)C(=O)[N-]COC(C)=O: N; 1467
[CH2-]C(=O)OCNC(=O)C(N)CC: C; 1509
CC[C-](N)C(=O)NCOC(C)=O: C; 1550

## COOCCC(C)=O

COOC[CH-]C(C)=O: C; 1508
[CH2-]C(=O)CCOOC: C; 1521

## NCCOC(=O)C(O)C(=O)O

NCCOC(=O)C(O)C(=O)[O-]: O; 1354
NCCOC(=O)[C-](O)C(=O)O: C; 1429